Geometry of CC(C)CC(=O)C[Si](C)(C)C, C9H20OSi (calculated, gas phase, Å, at the energy minimum)

Rotational constants (GHz): 1.636, 0.473, 0.461

31
CC(C)CC(=O)C[Si](C)(C)C C9H20OSi
O 1.099 -0.609 1.773
H -1.514 -4.129 0.444
H -1.466 -0.082 1.933
C -0.664 1.648 -1.233
C 1.431 2.630 0.764
C 2.157 2.311 -2.202
H -1.282 1.270 -0.418
H -2.784 -1.169 2.365
H -0.708 -1.263 -0.745
H 2.754 -0.091 -0.132
H 1.674 -0.702 -1.408
Si 1.149 1.635 -0.783
H 1.887 3.348 -2.407
H -2.834 -3.535 1.452
C -1.229 -2.105 1.183
H 1.992 1.736 -3.114
C -0.213 -1.726 0.116
H 0.285 -2.619 -0.278
C -2.107 -3.249 0.692
H 0.916 2.180 1.613
H -0.991 2.667 -1.449
H -0.864 1.043 -2.118
C 1.718 -0.145 -0.471
H 1.067 3.651 0.642
C 0.895 -0.807 0.592
H 3.224 2.283 -1.976
H -0.675 -2.433 2.064
H 2.492 2.677 1.012
H -2.665 -0.558 0.716
H -2.661 -2.953 -0.202
C -2.083 -0.905 1.574